Deprotonation enthalpies (computed, gas phase, 298.15 K, from a machine-learned potential, ±0.6 kcal/mol)

CCN1CCC(Cc2ccccc2)CC1=O:

ion formed,atom,deprotonation enthalpy (kcal/mol)
CCN1CCC(Cc2ccccc2)[CH-]C1=O,C,372.7

O=C1CC([N+](=O)[O-])CN1C(F)(F)F:

ion formed,atom,deprotonation enthalpy (kcal/mol)
O=C1C[C-]([N+](=O)[O-])CN1C(F)(F)F,C,336.6
O=C1[CH-]C([N+](=O)[O-])CN1C(F)(F)F,C,340.2

CSc1nc(OC(C)=O)co1:

ion formed,atom,deprotonation enthalpy (kcal/mol)
[CH2-]C(=O)Oc1coc(SC)n1,C,359.4

CSC(O)CC(C)=O:

ion formed,atom,deprotonation enthalpy (kcal/mol)
CSC(O)[CH-]C(C)=O,C,349.2
CSC([O-])CC(C)=O,O,350.0
[CH2-]C(=O)CC(O)SC,C,351.3

CS(=O)(=O)CNS(=O)(=O)c1cccc(F)c1:

ion formed,atom,deprotonation enthalpy (kcal/mol)
CS(=O)(=O)C[N-]S(=O)(=O)c1cccc(F)c1,N,324.5
CS(=O)(=O)[CH-]NS(=O)(=O)c1cccc(F)c1,C,350.1
[CH2-]S(=O)(=O)CNS(=O)(=O)c1cccc(F)c1,C,351.2